Fish of single atoms of Al, Cl and H, Al5H5Cl4, computed

Start (Å):
H (3.22, 0.81, 0.01); Al (1.84, 1.50, 0.02); Cl (0.25, 2.28, 0.00); H (-1.10, 1.61, 0.04); Al (-2.48, 0.39, 0.02); Cl (-3.74, -0.77, -0.05); H (-4.86, -1.89, -0.05); Al (-5.00, -0.07, -0.03); Cl (-4.95, 1.76, -0.08); H (-3.74, 0.69, -0.00); Al (-1.15, -1.50, 0.04); Cl (0.15, -2.28, -0.03); H (1.86, -1.65, 0.05); Al (3.57, -0.79, 0.02)

Relaxed: Al3H3Cl3 and Al2H2Cl
Energy released: 1073 kcal/mol, ±2%

Heated to 2200 K, 1.5 ps at each temperature: 2 AlH2Cl, AlH and 2 AlCl


Heart of single atoms of C, C20

Start (Å):
C -0.01 1.40 -0.09
C 0.60 2.59 0.15
C 1.80 3.33 0.03
C 3.19 3.27 0.02
C 4.14 2.26 0.04
C 4.47 1.09 0.00
C 4.10 -0.24 0.06
C 3.27 -1.27 0.06
C 2.12 -2.36 -0.02
C 1.19 -3.24 -0.07
C 0.28 -4.08 -0.01
C -1.23 -3.17 -0.02
C -2.21 -2.33 -0.02
C -3.27 -1.25 -0.02
C -3.98 -0.17 0.04
C -4.54 1.12 -0.05
C -4.14 2.42 0.01
C -3.13 3.27 0.10
C -1.75 3.34 -0.03
C -0.59 2.64 -0.03

Relaxed: C20
Energy released: 1253 kJ/mol, ±2%

Relaxed positions (Å):
C -0.01 4.04 -2.01
C 1.20 3.86 -1.97
C 2.41 3.32 -1.71
C 3.29 2.56 -1.31
C 3.92 1.50 -0.74
C 4.13 0.45 -0.16
C 3.94 -0.72 0.50
C 3.40 -1.67 1.06
C 2.46 -2.51 1.56
C 1.38 -3.00 1.86
C 0.04 -3.18 2.01
C -1.17 -3.00 1.97
C -2.38 -2.46 1.71
C -3.26 -1.70 1.33
C -3.89 -0.64 0.77
C -4.09 0.42 0.19
C -3.90 1.59 -0.47
C -3.36 2.54 -1.03
C -2.42 3.37 -1.53
C -1.34 3.86 -1.85


Pair of linked rings of single atoms of Be and O, Be12O12

Start (Å):
Be 3.45 0.02 -0.00
Be 2.90 1.65 0.09
O 1.66 2.83 -0.08
O 0.02 3.21 0.15
O -1.76 2.95 0.10
Be -2.89 1.67 0.02
O -3.29 -0.01 0.03
Be -2.77 -1.57 0.01
O -1.79 -3.05 -0.05
Be 0.02 -3.29 -0.03
Be 1.63 -2.87 0.01
O 2.86 -1.71 0.09
Be 6.90 0.03 -0.05
O 6.31 0.09 1.71
O 5.09 -0.02 2.76
O 3.45 -0.02 3.26
O 1.85 0.12 3.07
O 0.54 -0.01 1.67
Be 0.29 -0.02 -0.01
Be 0.52 0.14 -1.63
O 1.74 0.02 -2.90
Be 3.50 0.03 -3.32
Be 5.08 -0.05 -2.82
Be 6.40 -0.01 -1.63

Relaxed: Be12O12
Energy released: 37.1 eV, ±2%

Relaxed positions (Å):
Be (3.64, 0.43, -0.45); Be (5.98, 1.32, -0.35); O (7.20, 2.21, 0.12); O (6.03, 2.44, 0.77); O (-7.38, -0.35, 4.39); Be (-6.27, -0.52, 3.42); O (-5.21, -0.67, 2.51); Be (-3.95, -0.61, 1.85); O (-2.69, -0.53, 1.22); Be (-1.36, -0.01, 1.09); Be (1.05, 0.55, 0.69); O (2.40, 0.57, 0.19); Be (6.97, -0.13, -2.26); O (8.49, 0.26, -2.38); O (8.05, -0.66, -3.28); O (0.43, 1.52, 1.84); O (-0.85, 1.25, 2.02); O (-0.12, -0.39, 0.23); Be (0.32, -1.26, -0.83); Be (1.65, -2.00, -2.20); O (2.92, -2.04, -2.80); Be (4.02, -1.24, -2.37); Be (4.98, 0.67, -2.12); Be (5.43, -0.68, -0.87)

Heated to 2200 K, 1.5 ps at each temperature: Be10O11 and Be2O


Star of single atoms of Be, Be21

Start (Å):
Be 0.00 6.03 -0.02
Be -0.50 4.32 -0.04
Be -1.09 2.66 0.04
Be -1.67 1.11 -0.13
Be -2.17 -0.56 0.06
Be -2.73 -2.25 -0.13
Be -3.26 -3.93 -0.09
Be -1.54 -3.43 0.01
Be -0.15 -2.45 0.03
Be 1.23 -1.40 -0.01
Be 2.61 -0.42 -0.02
Be 3.96 0.56 0.07
Be 5.53 1.65 0.05
Be 2.70 1.88 -0.02
Be 0.85 1.79 -0.04
Be -2.68 1.89 0.03
Be -4.27 1.83 -0.09
Be -4.03 0.63 0.13
Be 1.55 -3.36 -0.03
Be 2.94 -4.41 0.01
Be 2.76 -2.17 0.01

Relaxed: Be21
Energy released: 879 kcal/mol, ±2%

Relaxed positions (Å):
Be 1.50 0.54 1.93
Be -0.30 1.61 1.87
Be -1.19 2.31 0.17
Be -1.50 0.86 -1.42
Be -0.14 0.03 0.32
Be -1.57 -1.15 1.54
Be 0.40 -1.85 1.65
Be -0.88 -2.27 -0.01
Be -1.31 -1.15 -1.70
Be 0.42 0.06 -2.12
Be 1.99 1.22 -1.28
Be 2.30 -1.20 1.16
Be 2.81 0.64 0.42
Be 1.13 2.10 0.51
Be 0.16 2.04 -1.32
Be -2.12 0.82 1.30
Be -3.07 1.45 -0.32
Be -2.53 -0.59 -0.17
Be 0.49 -2.02 -1.66
Be 1.32 -2.59 0.04
Be 2.13 -0.86 -1.05